Calculated electron affinities of radicals (gas phase, 298.15 K, from a machine-learned potential, ±0.6 kcal/mol)

radical: anion, electron affinity (kcal/mol)
[NH]C(=O)n1nc(C=O)c(OCc2nn[nH]n2)c1C(=NO)OB(O)O: [NH-]C(=O)n1nc(C=O)c(OCc2nn[nH]n2)c1C(=NO)OB(O)O, 100.5
NC(=O)n1nc(C=O)c(OCC2=N[N]N=N2)c1C(=NO)OB(O)O: NC(=O)n1nc(C=O)c(OCc2nn[n-]n2)c1C(=NO)OB(O)O, 114.2
NC(=O)n1nc(C=O)c(OCc2nn[nH]n2)c1C(=N[O])OB(O)O: NC(=O)n1nc(C=O)c(OCc2nn[nH]n2)c1C(=N[O-])OB(O)O, 67.6
C=C(C)C(=N)C[O]: C=C(C)C(=N)C[O-], 56.6
CN(CC(C)(C)C)C(=O)[CH]C(N)=O: CN(CC(C)(C)C)C(=O)[CH-]C(N)=O, 58.4
CN(CC(C)(C)C)C(=O)CC([NH])=O: CN(CC(C)(C)C)C(=O)CC([NH-])=O, 72.1
[CH2]C(=O)Nc1ccc2c(CO)c[nH]c2c1: [CH2-]C(=O)Nc1ccc2c(CO)c[nH]c2c1, 44.6
CC(=O)[N]c1ccc2c(CO)c[nH]c2c1: CC(=O)[N-]c1ccc2c(CO)c[nH]c2c1, 60.3
CC(=O)Nc1ccc2c(C[O])c[nH]c2c1: CC(=O)Nc1ccc2c(C[O-])c[nH]c2c1, 48.0
CC(=O)Nc1ccc2c(c1)[N]C=C2CO: CC(=O)Nc1ccc2c(CO)c[n-]c2c1, 66.1
[CH2]C(=O)C(C)C: [CH2-]C(=O)C(C)C, 43.0
C[C](C)C(C)=O: CC(=O)[C-](C)C, 31.4